Conformers, computed (isolated molecules, atoms numbered as in the SMILES, hydrogens last, ±0.4 kJ/mol):

O=C(O)C[C@H]1C[C@H]1/C=C/C1CC1:

| conformer | shape | energy above the lowest (kJ/mol) |
| --- | --- | --- |
| 1 | O1-C2-O3-H13 0°; O1-C2-C4-C5 3°; C2-C4-C5-C6 -153°; C6-C7-C8-C9 -20°; C8-C9-C10-C11 -145° | 0.00 |
| 2 | O1-C2-O3-H13 -1°; O1-C2-C4-C5 -10°; C2-C4-C5-C6 -145°; C6-C7-C8-C9 -10°; C8-C9-C10-C11 -17° | 3.56 |
| 3 | O1-C2-O3-H13 0°; O1-C2-C4-C5 1°; C2-C4-C5-C6 -151°; C6-C7-C8-C9 -22°; C8-C9-C10-C11 21° | 4.95 |
| 4 | O1-C2-O3-H13 -1°; O1-C2-C4-C5 -20°; C2-C4-C5-C6 -150°; C6-C7-C8-C9 -153°; C8-C9-C10-C11 22° | 8.75 |
| 5 | O1-C2-O3-H13 1°; O1-C2-C4-C5 7°; C2-C4-C5-C6 90°; C6-C7-C8-C9 149°; C8-C9-C10-C11 35° | 17.92 |

O=C(O)C[C@H]1C[C@H]1/C=C\C1CC1:

| conformer | shape | energy above the lowest (kJ/mol) |
| --- | --- | --- |
| 1 | O1-C2-O3-H13 0°; O1-C2-C4-C5 -24°; C2-C4-C5-C6 -161°; C6-C7-C8-C9 154°; C8-C9-C10-C11 149° | 0.00 |
| 2 | O1-C2-O3-H13 -1°; O1-C2-C4-C5 145°; C2-C4-C5-C6 -146°; C6-C7-C8-C9 165°; C8-C9-C10-C11 150° | 4.28 |
| 3 | O1-C2-O3-H13 0°; O1-C2-C4-C5 2°; C2-C4-C5-C6 -153°; C6-C7-C8-C9 -46°; C8-C9-C10-C11 -152° | 4.80 |
| 4 | O1-C2-O3-H13 0°; O1-C2-C4-C5 7°; C2-C4-C5-C6 92°; C6-C7-C8-C9 146°; C8-C9-C10-C11 147° | 5.67 |

O=C(O)C[C@H]1C[C@@H]1/C=C\C1CC1:

| conformer | shape | energy above the lowest (kJ/mol) |
| --- | --- | --- |
| 1 | O1-C2-O3-H13 -1°; O1-C2-C4-C5 106°; C2-C4-C5-C6 -145°; C6-C7-C8-C9 155°; C8-C9-C10-C11 -143° | 0.00 |
| 2 | O1-C2-O3-H13 0°; O1-C2-C4-C5 -1°; C2-C4-C5-C6 -154°; C6-C7-C8-C9 154°; C8-C9-C10-C11 123° | 2.86 |
| 3 | O1-C2-O3-H13 1°; O1-C2-C4-C5 10°; C2-C4-C5-C6 89°; C6-C7-C8-C9 151°; C8-C9-C10-C11 53° | 5.83 |
| 4 | O1-C2-O3-H13 1°; O1-C2-C4-C5 -90°; C2-C4-C5-C6 -153°; C6-C7-C8-C9 54°; C8-C9-C10-C11 148° | 7.18 |
| 5 | O1-C2-O3-H13 1°; O1-C2-C4-C5 11°; C2-C4-C5-C6 89°; C6-C7-C8-C9 -37°; C8-C9-C10-C11 -142° | 11.78 |

O=C(O)C[C@H]1C[C@H]1/C=C/[C@H]1CO1:

| conformer | shape | energy above the lowest (kJ/mol) |
| --- | --- | --- |
| 1 | O1-C2-O3-H13 1°; O1-C2-C4-C5 10°; C2-C4-C5-C6 -151°; C6-C7-C8-C9 -19°; C8-C9-C10-C11 155° | 0.00 |
| 2 | O1-C2-O3-H13 0°; O1-C2-C4-C5 -12°; C2-C4-C5-C6 -152°; C6-C7-C8-C9 -153°; C8-C9-C10-C11 -69° | 3.52 |
| 3 | O1-C2-O3-H13 -1°; O1-C2-C4-C5 -16°; C2-C4-C5-C6 -148°; C6-C7-C8-C9 -13°; C8-C9-C10-C11 -70° | 3.82 |
| 4 | O1-C2-O3-H13 -17°; O1-C2-C4-C5 80°; C2-C4-C5-C6 -50°; C6-C7-C8-C9 -20°; C8-C9-C10-C11 -128°; hydrogen bond O3-H···O12 1.84 Å | 7.94 |

O=C(O)C[C@H]1C[C@H]1/C=C\[C@@H]1CO1:

| conformer | shape | energy above the lowest (kJ/mol) |
| --- | --- | --- |
| 1 | O1-C2-O3-H13 0°; O1-C2-C4-C5 -8°; C2-C4-C5-C6 -149°; C6-C7-C8-C9 172°; C8-C9-C10-C11 -151° | 0.00 |
| 2 | O1-C2-O3-H13 1°; O1-C2-C4-C5 9°; C2-C4-C5-C6 -153°; C6-C7-C8-C9 -49°; C8-C9-C10-C11 -154° | 4.40 |
| 3 | O1-C2-O3-H13 0°; O1-C2-C4-C5 9°; C2-C4-C5-C6 -153°; C6-C7-C8-C9 -46°; C8-C9-C10-C11 -157° | 4.41 |
| 4 | O1-C2-O3-H13 -4°; O1-C2-C4-C5 120°; C2-C4-C5-C6 -156°; C6-C7-C8-C9 155°; C8-C9-C10-C11 76° | 11.05 |

O=C(O)C[C@H]1C[C@@H]1/C=C/[C@H]1CO1:

| conformer | shape | energy above the lowest (kJ/mol) |
| --- | --- | --- |
| 1 | O1-C2-O3-H13 -1°; O1-C2-C4-C5 -16°; C2-C4-C5-C6 -159°; C6-C7-C8-C9 143°; C8-C9-C10-C11 153° | 0.00 |
| 2 | O1-C2-O3-H13 0°; O1-C2-C4-C5 -6°; C2-C4-C5-C6 -157°; C6-C7-C8-C9 -102°; C8-C9-C10-C11 154° | 0.70 |
| 3 | O1-C2-O3-H13 -1°; O1-C2-C4-C5 -11°; C2-C4-C5-C6 -156°; C6-C7-C8-C9 146°; C8-C9-C10-C11 -69° | 0.84 |
| 4 | O1-C2-O3-H13 0°; O1-C2-C4-C5 9°; C2-C4-C5-C6 86°; C6-C7-C8-C9 145°; C8-C9-C10-C11 -69° | 1.69 |
| 5 | O1-C2-O3-H13 0°; O1-C2-C4-C5 -10°; C2-C4-C5-C6 -159°; C6-C7-C8-C9 -102°; C8-C9-C10-C11 -69° | 3.90 |